# Conformers (computed, isolated molecules, atoms numbered as in the SMILES, hydrogens last, machine-learned potential, ±0.1 kcal/mol)

## COC(=O)[C@H]1[C@@H](Br)OCC[C@@H]1S(N)(=O)=O

conformer	shape	energy above the lowest (kcal/mol)
1	C1-O2-C3-O4 2°; O2-C3-C5-C6 -99°; C10-C11-S12-N13 -59°; C11-S12-N13-H26 112°; C3 on C5 equatorial; Br7 on C6 axial; S12 on C11 equatorial	0.00
2	C1-O2-C3-O4 6°; O2-C3-C5-C6 -63°; C10-C11-S12-N13 -74°; C11-S12-N13-H26 -95°; C3 on C5 equatorial; Br7 on C6 axial; S12 on C11 equatorial	0.59
3	C1-O2-C3-O4 2°; O2-C3-C5-C6 -101°; C10-C11-S12-N13 68°; C11-S12-N13-H26 112°; C3 on C5 equatorial; Br7 on C6 axial; S12 on C11 equatorial	0.66
4	C1-O2-C3-O4 0°; O2-C3-C5-C6 77°; C10-C11-S12-N13 -56°; C11-S12-N13-H26 111°; C3 on C5 equatorial; Br7 on C6 axial; S12 on C11 equatorial	0.81
5	C1-O2-C3-O4 1°; O2-C3-C5-C6 63°; C10-C11-S12-N13 72°; C11-S12-N13-H26 102°	1.95

## COC(=O)[C@@H]1[C@@H](Br)OCC[C@H]1S(N)(=O)=O

conformer	shape	energy above the lowest (kcal/mol)
1	C1-O2-C3-O4 -4°; O2-C3-C5-C6 50°; C10-C11-S12-N13 80°; C11-S12-N13-H26 93°; C3 on C5 equatorial; Br7 on C6 equatorial; S12 on C11 equatorial	0.00
2	C1-O2-C3-O4 4°; O2-C3-C5-C6 -123°; C10-C11-S12-N13 67°; C11-S12-N13-H26 111°; C3 on C5 equatorial; Br7 on C6 equatorial; S12 on C11 equatorial	0.05
3	C1-O2-C3-O4 -5°; O2-C3-C5-C6 43°; C10-C11-S12-N13 75°; C11-S12-N13-H26 -140°; hydrogen bond N13-H···O4 2.25 Å	0.33
4	C1-O2-C3-O4 4°; O2-C3-C5-C6 -120°; C10-C11-S12-N13 -64°; C11-S12-N13-H26 -112°; C3 on C5 equatorial; Br7 on C6 equatorial; S12 on C11 equatorial	0.74

## COC(=O)[C@H]1[C@H](C(=O)N[C@H]2CCCCS2)[C@H]1C(F)(F)F

conformer	shape	energy above the lowest (kcal/mol)
1	C1-O2-C3-O4 -1°; O2-C3-C5-C6 -163°; C5-C6-C7-O8 -35°; C6-C7-N9-C10 176°; C7-N9-C10-C11 130°; N9 on C10 equatorial	0.00
2	C1-O2-C3-O4 4°; O2-C3-C5-C6 19°; C5-C6-C7-O8 -36°; C6-C7-N9-C10 174°; C7-N9-C10-C11 75°; N9 on C10 axial	0.84
3	C1-O2-C3-O4 4°; O2-C3-C5-C6 16°; C5-C6-C7-O8 -39°; C6-C7-N9-C10 175°; C7-N9-C10-C11 72°; N9 on C10 axial	0.88
4	C1-O2-C3-O4 -1°; O2-C3-C5-C6 167°; C5-C6-C7-O8 -58°; C6-C7-N9-C10 -19°; C7-N9-C10-C11 175°; N9 on C10 axial	2.09
5	C1-O2-C3-O4 -1°; O2-C3-C5-C6 -167°; C5-C6-C7-O8 -39°; C6-C7-N9-C10 -173°; C7-N9-C10-C11 -53°; N9 on C10 equatorial	2.86

## COC(=O)[C@H]1[C@H](C(=O)N[C@@H]2CCCCS2)[C@H]1C(F)(F)F

conformer	shape	energy above the lowest (kcal/mol)
1	C1-O2-C3-O4 -1°; O2-C3-C5-C6 -171°; C5-C6-C7-O8 -36°; C6-C7-N9-C10 -176°; C7-N9-C10-C11 -124°; N9 on C10 equatorial	0.00
2	C1-O2-C3-O4 4°; O2-C3-C5-C6 19°; C5-C6-C7-O8 -36°; C6-C7-N9-C10 -174°; C7-N9-C10-C11 -75°; N9 on C10 axial	0.77
3	C1-O2-C3-O4 3°; O2-C3-C5-C6 20°; C5-C6-C7-O8 -32°; C6-C7-N9-C10 178°; C7-N9-C10-C11 -93°; N9 on C10 equatorial	1.18
4	C1-O2-C3-O4 -1°; O2-C3-C5-C6 -159°; C5-C6-C7-O8 -43°; C6-C7-N9-C10 0°; C7-N9-C10-C11 -74°; N9 on C10 axial	2.73